A distorted molecule, calculated positions (Å) and forces (eV/Å, ±0.009). Atoms in the order of the SMILES, hydrogens last

## C=C/C=C(/C(C)=O)C(=O)C(F)F

Energy above the relaxed shape: 1.322 eV

atom  x (Å)   y (Å)   z (Å)   Fx (eV/Å)  Fy (eV/Å)  Fz (eV/Å)
C1    -1.131  -2.952  -1.106  -0.849     -0.069     -0.110
C2    -0.196  -2.017  -0.842  -2.309     0.700      0.314
C3    -0.670  -0.665  -0.440  4.009      0.476      -0.452
C4    0.234   0.403   -0.170  -4.229     -1.972     0.637
C5    -0.383  1.730   0.226   3.735      -0.800     -0.392
C6    -1.817  1.937   0.392   -0.862     -1.278     -1.543
O7    0.487   2.592   0.358   -1.189     0.529      0.268
C8    1.688   0.208   -0.035  0.576      -2.109     -7.120
O9    2.309   -0.342  -1.059  -2.168     2.082      4.708
C10   2.428   0.772   1.078   0.296      -4.732     2.715
F11   1.666   0.646   2.232   0.574      0.437      -0.867
F12   3.512   -0.075  1.250   -0.476     1.076      0.165
H13   -2.233  -2.787  -1.084  1.034      0.292      0.194
H14   -0.892  -3.960  -1.396  0.375      -0.117     -0.061
H15   0.831   -2.248  -0.954  0.786      0.057      0.087
H16   -1.731  -0.541  -0.448  -0.366     0.332      0.137
H17   -2.245  1.251   1.083   -0.103     -0.810     0.705
H18   -2.338  1.685   -0.576  0.428      0.813      0.873
H19   -1.985  2.889   0.787   -0.406     1.609      -0.010
H20   2.725   1.717   0.936   1.146      3.481      -0.248